# Conformers of NC(=O)[C@@H]1CCCC[C@](F)(C#CC(F)F)[C@H]1F (computed, gas phase, atoms numbered as in the SMILES, hydrogens last, from a machine-learned potential, ±0.1 kcal/mol)

conformer	shape	energy above the lowest (kcal/mol)
1	H18-N1-C2-O3 166°; N1-C2-C4-C5 -100°	0.00
2	H18-N1-C2-O3 10°; N1-C2-C4-C5 -113°	0.20
3	H18-N1-C2-O3 165°; N1-C2-C4-C5 -112°	0.23
4	H18-N1-C2-O3 9°; N1-C2-C4-C5 -162°	0.24
5	H18-N1-C2-O3 173°; N1-C2-C4-C5 -70°	1.56